Computed acidities (gas phase, 298.15 K, ±0.5 kcal/mol)

CCOC(=O)C(N)C#N

{"ion_formed": "CCOC(=O)[C-](N)C#N", "atom": "C", "deprotonation_enthalpy_kcal_per_mol": 341.2}
{"ion_formed": "CCOC(=O)C([NH-])C#N", "atom": "N", "deprotonation_enthalpy_kcal_per_mol": 370.8}

CCOC(=O)C(N)C(=O)O

{"ion_formed": "CCOC(=O)C(N)C(=O)[O-]", "atom": "O", "deprotonation_enthalpy_kcal_per_mol": 334.2}
{"ion_formed": "CCOC(=O)[C-](N)C(=O)O", "atom": "C", "deprotonation_enthalpy_kcal_per_mol": 344.3}